A relaxed molecule, calculated positions (nm). Atoms in no particular order

atom x y z
H1 -0.0850 -0.1670 0.0373
H2 0.1253 0.1742 -0.1620
F3 -0.2766 -0.1528 -0.1392
C4 0.1121 0.1986 -0.0566
H5 -0.1449 0.1226 -0.0411
C6 -0.1449 -0.0761 0.0406
C7 0.1555 -0.0340 0.0117
N8 0.3493 -0.1028 0.0948
H9 0.0438 0.1051 0.1240
H10 -0.0647 0.0031 -0.1424
H11 0.0433 0.2827 -0.0492
C12 -0.0792 0.0355 -0.0393
H13 -0.1579 -0.0473 0.1450
N14 0.2623 -0.0133 0.1039
C15 -0.2812 -0.1114 -0.0120
O16 0.1501 -0.1282 -0.0634
N17 0.4316 -0.1791 0.0933
H18 0.2081 0.2288 -0.0154
F19 -0.3373 -0.2096 0.0596
F20 -0.3651 -0.0068 -0.0079
C21 0.0549 0.0782 0.0187

SMILES: C[C@@H](CCC(F)(F)F)C(=O)N=[N+]=[N-]